# Heats of reaction (computed, gas phase, 298.15 K, machine-learned potential, ±0.5 kcal/mol)

{"reaction": "OCc1cccnn1 + O[N+](=O)[O-] -> O=[N+]([O-])c1ccc(CO)nn1 + O", "type": "nitration of the aromatic ring with nitric acid", "delta_h_kcal_per_mol": -24.9, "delta_g_kcal_per_mol": -23.7, "log10_k": 17.4}
{"reaction": "OCc1cccnn1 -> O=Cc1cccnn1 + [H][H]", "type": "loss of hydrogen from the alcohol", "delta_h_kcal_per_mol": 18.0, "delta_g_kcal_per_mol": 9.5, "log10_k": -6.9}
{"reaction": "OCc1cccnn1 + ClCl -> OCc1nnccc1Cl + Cl", "type": "chlorination of the aromatic ring", "delta_h_kcal_per_mol": -28.6, "delta_g_kcal_per_mol": -27.9, "log10_k": 20.5}
{"reaction": "OCc1cccnn1 + O[N+](=O)[O-] -> O=[N+]([O-])c1cnnc(CO)c1 + O", "type": "nitration of the aromatic ring with nitric acid", "delta_h_kcal_per_mol": -25.1, "delta_g_kcal_per_mol": -23.8, "log10_k": 17.5}
{"reaction": "COC(CCl)OC + C -> CCl + COC(C)OC", "type": "exchange of groups with methane", "delta_h_kcal_per_mol": 2.5, "delta_g_kcal_per_mol": 1.2, "log10_k": -0.9}
{"reaction": "COC(CCl)OC + O -> COC(CO)OC + Cl", "type": "exchange of chlorine for hydroxyl", "delta_h_kcal_per_mol": 4.6, "delta_g_kcal_per_mol": 5.0, "log10_k": -3.7}
{"reaction": "COC(CCl)OC + C -> CCCl + COCOC", "type": "exchange of groups with methane", "delta_h_kcal_per_mol": 4.8, "delta_g_kcal_per_mol": 2.8, "log10_k": -2.1}
{"reaction": "COC(CCl)OC -> C=C(OC)OC + Cl", "type": "loss of hydrogen chloride", "delta_h_kcal_per_mol": 9.6, "delta_g_kcal_per_mol": 0.0, "log10_k": -0.0}
{"reaction": "CCC1C=CCC1 + Br -> CCC1CCC(Br)C1", "type": "addition of hydrogen bromide to the C=C bond", "delta_h_kcal_per_mol": -16.5, "delta_g_kcal_per_mol": -5.7, "log10_k": 4.1}
{"reaction": "CCC1C=CCC1 + BrBr -> CCC1CCC(Br)C1Br", "type": "addition of bromine to the C=C bond", "delta_h_kcal_per_mol": -29.5, "delta_g_kcal_per_mol": -18.2, "log10_k": 13.3}
{"reaction": "CCC1C=CCC1 + O -> CCC1CCC(O)C1", "type": "addition of water to the C=C bond", "delta_h_kcal_per_mol": -8.7, "delta_g_kcal_per_mol": 2.3, "log10_k": -1.7}
{"reaction": "CCC1C=CCC1 + [H][H] -> CCC1CCCC1", "type": "hydrogenation of the C=C bond", "delta_h_kcal_per_mol": -26.4, "delta_g_kcal_per_mol": -18.1, "log10_k": 13.3}
{"reaction": "Brc1ccn[nH]1 + ClCl -> Clc1cn[nH]c1Br + Cl", "type": "chlorination of the aromatic ring", "delta_h_kcal_per_mol": -25.1, "delta_g_kcal_per_mol": -24.8, "log10_k": 18.1}
{"reaction": "Brc1ccn[nH]1 + O[N+](=O)[O-] -> O=[N+]([O-])c1cc(Br)[nH]n1 + O", "type": "nitration of the aromatic ring with nitric acid", "delta_h_kcal_per_mol": -25.3, "delta_g_kcal_per_mol": -24.1, "log10_k": 17.6}
{"reaction": "Brc1ccn[nH]1 + O[N+](=O)[O-] -> O=[N+]([O-])c1cn[nH]c1Br + O", "type": "nitration of the aromatic ring with nitric acid", "delta_h_kcal_per_mol": -24.8, "delta_g_kcal_per_mol": -23.5, "log10_k": 17.2}
{"reaction": "Brc1ccn[nH]1 + ClCl -> Clc1cc(Br)[nH]n1 + Cl", "type": "chlorination of the aromatic ring", "delta_h_kcal_per_mol": -27.2, "delta_g_kcal_per_mol": -26.7, "log10_k": 19.6}